## Reaction enthalpies from bond strengths (computed, isolated molecules, 298.15 K, bond dissociation enthalpies in kJ/mol, ±2 kJ/mol)

CCNS(=O)(=O)CCO + OO (hydrogen peroxide) -> O (water) + O=S(=O)(CCO)NCCO: ΔH -261 kJ/mol
  broken: H-C in CCNS(=O)(=O)CCO 427, O-O in OO (hydrogen peroxide) 210
  formed: H-O in O (water) 496, C-O in O=S(=O)(CCO)NCCO 402